Conformers (computed, gas phase, atoms numbered as in the SMILES, hydrogens last, ±0.4 kJ/mol):

**C[Si](C)(C)[N@]1C[C@H]1OC(F)(F)F**

| conformer | shape | ΔE (kJ/mol) |
| --- | --- | --- |
| 1 | C1-Si2-N5-C6 -77°; C6-C7-O8-C9 160°; C7-O8-C9-F10 61° | 0.00 |
| 2 | C1-Si2-N5-C6 155°; C6-C7-O8-C9 -93°; C7-O8-C9-F10 61° | 2.87 |

**Cc1ccc([C@H]2C[N@@]2C2CC2)cc1**

| conformer | shape | ΔE (kJ/mol) |
| --- | --- | --- |
| 1 | C4-C5-C6-C7 -149°; C7-N8-C9-C10 -114° | 0.00 |
| 2 | C4-C5-C6-C7 -148°; C7-N8-C9-C10 -114° | 0.01 |
| 3 | C4-C5-C6-C7 -146°; C7-N8-C9-C10 178° | 0.03 |
| 4 | C4-C5-C6-C7 29°; C7-N8-C9-C10 177° | 0.14 |
| 5 | C4-C5-C6-C7 -150°; C7-N8-C9-C10 176° | 0.21 |

**Cc1ccc([C@H]2C[N@]2CCl)cc1**

| conformer | shape | ΔE (kJ/mol) |
| --- | --- | --- |
| 1 | C4-C5-C6-C7 -51°; C7-N8-C9-Cl10 -35° | 0.00 |
| 2 | C4-C5-C6-C7 -52°; C7-N8-C9-Cl10 87° | 11.96 |
| 3 | C4-C5-C6-C7 127°; C7-N8-C9-Cl10 -152° | 12.85 |